**Acidities (calculated, gas phase, 298.15 K, ±0.02 eV)**

**CC(=O)C(C)(N)O**

ion formed: atom | deprotonation enthalpy (eV)
[CH2-]C(=O)C(C)(N)O: C | 15.477
CC(=O)C(C)(N)[O-]: O | 15.696
CC(=O)C(C)([NH-])O: N | 16.424

**CC12CNCCC1C2**

CC12C[N-]CCC1C2: N | 16.873

**O=[N+]([O-])CC=S**

O=[N+]([O-])[CH-]C=S: C | 13.687

**O=CC1CCC1CO**

O=C[C-]1CCC1CO: C | 15.283
O=CC1CCC1C[O-]: O | 15.924

**BrC1CCCNC1**

BrC1CCC[N-]C1: N | 16.682

**C=CC=CCC(C)=O**

C=CC=C[CH-]C(C)=O: C | 14.998
C=CC=CCC([CH2-])=O: C | 15.738

**OCC1CSCC1O**

[O-]C1CSCC1CO: O | 15.266
[O-]CC1CSCC1O: O | 15.317